Calculated bond lengths and angles of Br/C=C\c1cccc([C@H]2CO2)c1 (gas phase, atoms numbered as in the SMILES, hydrogens last):

bond	length (Å)
Br1-C2	1.883
C2=C3	1.335
C3-C4	1.467
C4:C5	1.399
C5:C6	1.389
C6:C7	1.390
C7:C8	1.392
C8-C9	1.484
C9-C10	1.467
C10-O11	1.428
C8:C12	1.390
C12:C4	1.399
O11-C9	1.427

angle	value (degrees)
Br1-C2-C3	127.1
C2-C3-C4	131.8
C3-C4-C5	124.1
C3-C4-C12	117.2
C5-C4-C12	118.7
C4-C5-C6	120.2
C5-C6-C7	120.6
C6-C7-C8	119.9
C7-C8-C9	119.9
C7-C8-C12	119.4
C9-C8-C12	120.7
C8-C9-C10	121.4
C8-C9-O11	117.0
C10-C9-O11	59.1